Distorted molecules: calculated positions (Å) and forces (kJ/mol/Å, ±0.9); atoms in the order of the SMILES, hydrogens last

## OB(O)c1cccc(/C=C\OC(F)(F)F)c1

Energy above the relaxed shape: 43.9 kJ/mol

| atom | x (Å) | y (Å) | z (Å) | Fx (kJ/mol/Å) | Fy (kJ/mol/Å) | Fz (kJ/mol/Å) |
| --- | --- | --- | --- | --- | --- | --- |
| O1 | -4.208 | 0.030 | -0.051 | 0.9 | 0.7 | 1.2 |
| B2 | -2.932 | 0.395 | 0.253 | -3.9 | 1.9 | 0.7 |
| O3 | -2.758 | 1.468 | 1.079 | -4.2 | -0.7 | -1.1 |
| C4 | -1.760 | -0.441 | -0.363 | 34.1 | 46.9 | 30.7 |
| C5 | -2.046 | -1.579 | -1.128 | 25.3 | -50.4 | -34.2 |
| C6 | -1.021 | -2.336 | -1.681 | -92.0 | -7.4 | -2.9 |
| C7 | 0.301 | -1.965 | -1.476 | -68.2 | -400.5 | -271.1 |
| C8 | 0.599 | -0.926 | -0.778 | 189.9 | 672.5 | 453.9 |
| C9 | 2.043 | -0.518 | -0.546 | -79.2 | -91.8 | -60.6 |
| C10 | 2.637 | 0.425 | 0.184 | -31.2 | -11.2 | -7.1 |
| O11 | 1.913 | 1.338 | 0.938 | -0.5 | 6.4 | 6.1 |
| C12 | 2.638 | 2.113 | 1.768 | -0.4 | -3.1 | -0.1 |
| F13 | 3.304 | 1.396 | 2.673 | -0.1 | 1.1 | -0.5 |
| F14 | 1.805 | 2.920 | 2.395 | -1.0 | 0.8 | 1.3 |
| F15 | 3.536 | 2.850 | 1.115 | 1.8 | 1.4 | -0.9 |
| C16 | -0.424 | -0.085 | -0.171 | -10.8 | -144.8 | -97.6 |
| H17 | -4.850 | 0.598 | 0.380 | 0.0 | -0.1 | -0.3 |
| H18 | -1.843 | 1.670 | 1.270 | 3.2 | 1.0 | 1.2 |
| H19 | -3.077 | -1.863 | -1.284 | -0.2 | -1.1 | -1.4 |
| H20 | -1.248 | -3.213 | -2.271 | -2.4 | 0.7 | 0.8 |
| H21 | 1.099 | -2.556 | -1.908 | -4.0 | -9.6 | -6.4 |
| H22 | 2.735 | -1.148 | -1.088 | 19.9 | 3.6 | 1.4 |
| H23 | 3.709 | 0.544 | 0.221 | -2.8 | -1.8 | -2.6 |
| H24 | -0.178 | 0.794 | 0.407 | 25.7 | -14.5 | -10.8 |

Bond to hydrogen, length, relaxed length, force on H away from its neighbour:
O1–H17 0.959 0.959 -0.2
O3–H18 0.956 0.956 3.5
C5–H19 1.081 1.081 0.7
C6–H20 1.081 1.081 -0.5
C7–H21 1.083 1.083 4.8
C9–H22 1.081 1.081 9.9
C10–H23 1.079 1.079 -3.1
C16–H24 1.080 1.080 -11.7

## O=C(O)CCC(=O)/C=C(\O)S

Energy above the relaxed shape: 50.9 kJ/mol

| atom | x (Å) | y (Å) | z (Å) | Fx (kJ/mol/Å) | Fy (kJ/mol/Å) | Fz (kJ/mol/Å) |
| --- | --- | --- | --- | --- | --- | --- |
| O1 | 0.297 | -2.369 | 0.370 | -835.1 | -241.5 | 369.3 |
| C2 | 1.284 | -2.101 | -0.052 | 1008.3 | 308.9 | -461.6 |
| O3 | 2.506 | -2.712 | 0.254 | -124.3 | -1.3 | 24.1 |
| C4 | 1.617 | -1.000 | -1.107 | -64.4 | -45.3 | 50.7 |
| C5 | 0.358 | -0.203 | -1.378 | 9.9 | 13.9 | -9.2 |
| C6 | -0.085 | 0.588 | -0.169 | -1.7 | 2.4 | -3.8 |
| O7 | 0.741 | 0.867 | 0.717 | -1.0 | -1.3 | 1.3 |
| C8 | -1.452 | 1.018 | -0.100 | -1.6 | 0.7 | 3.5 |
| C9 | -1.866 | 1.745 | 0.980 | 1.7 | -1.3 | -2.2 |
| O10 | -1.063 | 2.088 | 1.966 | -2.5 | 1.3 | 1.5 |
| S11 | -3.523 | 2.274 | 1.136 | 0.4 | 0.7 | -0.1 |
| H12 | 2.256 | -3.382 | 0.904 | 30.6 | -14.5 | 7.1 |
| H13 | 1.984 | -1.477 | -2.016 | -5.8 | -10.0 | 9.7 |
| H14 | 2.415 | -0.361 | -0.733 | -6.5 | -13.7 | 13.9 |
| H15 | -0.456 | -0.853 | -1.695 | -3.9 | 0.0 | -2.5 |
| H16 | 0.536 | 0.513 | -2.184 | -5.4 | 1.3 | -0.2 |
| H17 | -2.152 | 0.751 | -0.875 | -0.1 | 0.2 | -0.5 |
| H18 | -0.171 | 1.694 | 1.717 | 1.6 | -0.4 | -1.2 |
| H19 | -3.312 | 2.895 | 2.301 | -0.5 | -0.1 | 0.1 |

Bond to hydrogen, length, relaxed length, force on H away from its neighbour:
O3–H12 0.966 0.966 6.9
C4–H13 1.090 1.090 -5.7
C4–H14 1.089 1.089 -8.0
C5–H15 1.089 1.089 3.6
C5–H16 1.093 1.093 0.1
C8–H17 1.078 1.078 0.4
O10–H18 1.006 1.006 1.9
S11–H19 1.337 1.337 0.0

## C=CO[C@@H](/C=C/C(=O)OC)c1ccc(C)cc1

Energy above the relaxed shape: 837.6 kJ/mol

| atom | x (Å) | y (Å) | z (Å) | Fx (kJ/mol/Å) | Fy (kJ/mol/Å) | Fz (kJ/mol/Å) |
| --- | --- | --- | --- | --- | --- | --- |
| C1 | 1.828 | -2.050 | 2.623 | 703.7 | 20.2 | -687.8 |
| C2 | 2.470 | -1.562 | 1.322 | -292.1 | -273.5 | 653.7 |
| O3 | 1.944 | -0.590 | 0.579 | 972.2 | -460.8 | -445.6 |
| C4 | 0.959 | 0.017 | 0.890 | -914.8 | 947.2 | 503.4 |
| C5 | 0.765 | 1.524 | 0.291 | 1366.0 | -839.0 | -794.9 |
| C6 | 1.746 | 1.735 | -0.912 | -412.2 | -35.5 | 524.3 |
| C7 | 1.647 | 2.939 | -1.691 | -653.4 | 265.5 | 316.9 |
| O8 | 0.610 | 3.756 | -1.498 | 429.7 | -304.9 | -96.8 |
| O9 | 2.546 | 3.162 | -2.553 | 82.2 | 8.1 | -126.6 |
| C10 | 2.264 | 4.327 | -3.297 | 29.5 | -685.2 | -757.6 |
| C11 | -0.321 | -0.685 | 0.749 | -288.1 | 97.5 | 265.0 |
| C12 | -0.514 | -1.525 | -0.302 | -442.2 | 36.1 | 330.8 |
| C13 | -1.753 | -2.116 | -0.430 | -7.1 | -109.9 | -209.3 |
| C14 | -2.792 | -1.963 | 0.500 | 100.9 | -235.5 | -433.5 |
| C15 | -4.026 | -2.623 | 0.259 | -619.4 | -392.5 | -200.4 |
| C16 | -2.653 | -1.102 | 1.453 | 435.0 | 264.9 | 136.5 |
| C17 | -1.447 | -0.442 | 1.646 | 299.1 | 102.4 | 133.5 |
| H18 | 2.415 | -2.847 | 3.075 | -70.3 | 33.1 | 24.0 |
| H19 | 0.963 | -1.631 | 2.800 | -417.4 | 150.5 | 175.0 |
| H20 | 3.355 | -2.084 | 1.033 | 36.1 | 44.4 | -81.8 |
| H21 | 1.007 | 0.541 | 1.912 | 3.2 | -158.5 | 17.3 |
| H22 | 0.038 | 2.040 | 0.405 | -861.6 | 613.0 | 176.9 |
| H23 | 2.506 | 1.004 | -1.044 | 45.7 | -29.5 | -19.3 |
| H24 | 3.118 | 4.290 | -4.032 | -112.4 | 1.3 | 9.6 |
| H25 | 2.459 | 5.083 | -2.839 | 150.9 | 832.4 | 578.4 |
| H26 | 1.296 | 4.410 | -3.822 | 44.6 | -61.9 | 59.3 |
| H27 | 0.172 | -1.544 | -0.975 | 399.6 | -73.5 | -418.5 |
| H28 | -1.919 | -2.662 | -1.406 | -6.6 | 28.2 | 140.3 |
| H29 | -4.076 | -3.668 | -0.314 | 113.9 | 198.1 | 93.6 |
| H30 | -4.807 | -2.094 | -0.413 | 149.8 | -4.5 | 84.1 |
| H31 | -4.760 | -2.951 | 1.084 | 161.9 | 98.2 | -22.9 |
| H32 | -3.309 | -1.035 | 2.171 | -361.2 | 60.9 | 339.0 |
| H33 | -1.235 | 0.185 | 2.666 | -65.1 | -137.3 | -266.7 |

Bond to hydrogen, length, relaxed length, force on H away from its neighbour:
C1–H18 1.088 1.077 -52.2
C1–H19 0.977 1.078 465.7
C2–H20 1.067 1.080 30.4
C4–H21 1.150 1.097 -56.7
C5–H22 0.899 1.084 1071.3
C6–H23 1.063 1.079 55.4
C10–H24 1.127 1.084 -91.4
C10–H25 0.905 1.086 1020.4
C10–H26 1.104 1.087 -71.9
C12–H27 0.961 1.082 579.7
C13–H28 1.131 1.082 -133.8
C15–H29 1.193 1.088 -223.3
C15–H30 1.158 1.092 -151.9
C15–H31 1.152 1.089 -147.5
C16–H32 0.975 1.083 496.9
C17–H33 1.216 1.083 -305.9